Calculated positions (Å), a relaxed molecule. Atoms in no particular order

25
C6H13N2O3P
H -1.805 -1.526 1.441
H -0.819 -2.324 0.202
H -0.283 1.532 -3.977
H -0.742 0.394 0.283
H 1.273 -0.882 -0.773
H -0.964 0.137 3.204
N 0.617 0.662 -1.783
O 1.955 2.051 1.002
H 1.122 1.419 -2.206
N 1.174 0.117 -0.619
C -0.765 0.578 -3.777
C -0.313 -0.047 -2.486
H -0.101 -1.188 4.022
O -0.084 2.324 1.857
H -0.888 -2.995 1.840
P 0.590 -1.082 1.737
H 2.334 1.395 0.392
H -1.841 0.724 -3.727
C -0.878 -2.073 1.260
O -0.739 -1.109 -2.069
C 0.314 0.354 0.554
H -0.556 -0.114 -4.589
C 0.681 1.676 1.196
C -0.004 -0.366 3.313
H 0.721 0.342 3.707

Bonds of each atom but hydrogen, with their lengths:
N7: H9 1.003, N10 1.401, C12 1.364
O8: H17 0.973, C23 1.342
N10: H5 1.016, N7 1.401, C21 1.474
C11: H3 1.087, C12 1.504, H18 1.087, H22 1.087
C12: N7 1.364, C11 1.504, O20 1.218
O14: C23 1.201
P16: C19 1.834, C21 1.881, C24 1.830
C19: H1 1.091, H2 1.089, H15 1.089, P16 1.834
O20: C12 1.218
C21: H4 1.091, N10 1.474, P16 1.881, C23 1.515
C23: O8 1.342, O14 1.201, C21 1.515
C24: H6 1.089, H13 1.090, P16 1.830, H25 1.087

Double bonds: C12=O20, O14=C23

SMILES: CC(=O)NN[C@H](C(=O)O)P(C)C

Atoms in the order of the SMILES: C11, C12, O20, N7, N10, C21, C23, O14, O8, P16, C24, C19